## Bond dissociation enthalpy by substituent (computed, isolated molecules, 298.15 K, ±0.5 kcal/mol)

substituent,molecule,product,bond dissociation enthalpy (kcal/mol)
cyano,CN(C)c1nc(C#N)co1,CN(C)c1nc(C#N)[c]o1 + [H],122.7
ethynyl,C#Cc1coc(N(C)C)n1,C#Cc1[c]oc(N(C)C)n1 + [H],122.1
fluoro,CN(C)c1nc(F)co1,CN(C)c1nc(F)[c]o1 + [H],116.9
dimethylamino,CN(C)c1coc(N(C)C)n1,CN(C)c1[c]oc(N(C)C)n1 + [H],107.8
mercapto,CN(C)c1nc(S)co1,CN(C)c1nc(S)[c]o1 + [H],115.1
carboxy,CN(C)c1nc(C(=O)O)co1,CN(C)c1nc(C(=O)O)[c]o1 + [H],123.4
hydroxy,CN(C)c1nc(O)co1,CN(C)c1nc(O)[c]o1 + [H],113.2
carbamoyl,CN(C)c1nc(C(N)=O)co1,CN(C)c1nc(C(N)=O)[c]o1 + [H],123.1

substituent,molecule,product,bond dissociation enthalpy (kcal/mol)
carbamoyl,CC(=O)NCNCC(N)=O,CC(=O)NC[NH] + [CH2]C(N)=O,82.8
tert-butyl,CC(=O)NCNCC(C)(C)C,CC(=O)NC[NH] + [CH2]C(C)(C)C,85.3
methylthio,CSCNCNC(C)=O,[CH2]SC + CC(=O)NC[NH],78.5
isopropyl,CC(=O)NCNCC(C)C,CC(=O)NC[NH] + [CH2]C(C)C,84.1
phenyl,CC(=O)NCNCc1ccccc1,CC(=O)NC[NH] + [CH2]c1ccccc1,73.1
hydroxymethyl,CC(=O)NCNCCO,CC(=O)NC[NH] + [CH2]CO,85.8
dimethylamino,CC(=O)NCNCN(C)C,CC(=O)NC[NH] + [CH2]N(C)C,80.3
nitro,CC(=O)NCNC[N+](=O)[O-],CC(=O)NC[NH] + [CH2][N+](=O)[O-],89.6

substituent,molecule,product,bond dissociation enthalpy (kcal/mol)
methyl,CC(=O)CCC(C)Cl,[CH2]CC(C)=O + C[CH]Cl,89.4
H,CC(=O)CCCCl,[CH2]CC(C)=O + [CH2]Cl,89.7
4-cyanophenyl,CC(=O)CCC(Cl)c1ccc(C#N)cc1,[CH2]CC(C)=O + N#Cc1ccc([CH]Cl)cc1,77.8
carboxymethyl,CC(=O)CCC(Cl)CC(=O)O,[CH2]CC(C)=O + O=C(O)C[CH]Cl,89.5
4-fluorophenyl,CC(=O)CCC(Cl)c1ccc(F)cc1,[CH2]CC(C)=O + Fc1ccc([CH]Cl)cc1,78.6
trifluoromethyl,CC(=O)CCC(Cl)C(F)(F)F,[CH2]CC(C)=O + FC(F)(F)[CH]Cl,91.2
2-furyl,CC(=O)CCC(Cl)c1ccco1,[CH2]CC(C)=O + Cl[CH]c1ccco1,76.7
4-pyridyl,CC(=O)CCC(Cl)c1ccncc1,[CH2]CC(C)=O + Cl[CH]c1ccncc1,78.8